**Enthalpies of isomers (computed, gas phase, 298.15 K, machine-learned potential, ±0.2 kcal/mol)**

C9H16BrNO3:

| isomer | relative enthalpy (kcal/mol) |
| --- | --- |
| OC[C@]1(Br)CCCC[C@@H]1OC/C=N/O | 0.0 |
| OC[C@]1(Br)CCCC[C@H]1OC/C=N/O | 0.7 |
| OC[C@]1(Br)CCCC[C@H]1OC/C=N\O | 1.1 |
| OC[C@]1(Br)CCCC[C@@H]1OC/C=N\O | 1.6 |

C12H17N3O2S:

| isomer | relative enthalpy (kcal/mol) |
| --- | --- |
| Oc1cnc2c(n1)CCC[C@H](S[C@H]1COCN1)C2 | 0.0 |
| Oc1cnc2c(n1)CCC[C@H](S[C@@H]1COCN1)C2 | 0.6 |

C11H12F3N:

| isomer | relative enthalpy (kcal/mol) |
| --- | --- |
| NCc1cccc(/C=C/CC(F)(F)F)c1 | 0.0 |
| NCc1cccc(/C=C\CC(F)(F)F)c1 | 1.5 |

C9H7NO:

| isomer | relative enthalpy (kcal/mol) |
| --- | --- |
| C#CCC(=O)/C(C#N)=C/C=C | 0.0 |
| C#CCC(=O)/C(C#N)=C\C=C | 2.5 |